Heats of reaction, computed (isolated molecules, 298.15 K, ±3 kJ/mol):

| reaction | type | reaction enthalpy (kJ/mol) | ΔG (kJ/mol) |
| --- | --- | --- | --- |
| COC(=O)CCCCCC(=O)O + O = CO + O=C(O)CCCCCC(=O)O | hydrolysis of the C(=O)-O bond | 22 | 19 |